Calculated conformers (gas phase, atoms numbered as in the SMILES, hydrogens last, ±0.1 kcal/mol)

COC[C@@H](F)C(=O)NCC(C)C

conformer,shape,ΔE (kcal/mol)
1,C1-O2-C3-C4 -178°; O2-C3-C4-F5 -67°; C3-C4-C6-O7 64°; C4-C6-N8-C9 178°; C6-N8-C9-C10 105°,0.00
2,C1-O2-C3-C4 -179°; O2-C3-C4-F5 69°; C3-C4-C6-O7 58°; C4-C6-N8-C9 178°; C6-N8-C9-C10 -84°,0.04
3,C1-O2-C3-C4 -179°; O2-C3-C4-F5 69°; C3-C4-C6-O7 59°; C4-C6-N8-C9 -178°; C6-N8-C9-C10 81°,0.07
4,C1-O2-C3-C4 -180°; O2-C3-C4-F5 69°; C3-C4-C6-O7 58°; C4-C6-N8-C9 -179°; C6-N8-C9-C10 102°,0.17
5,C1-O2-C3-C4 82°; O2-C3-C4-F5 67°; C3-C4-C6-O7 62°; C4-C6-N8-C9 -178°; C6-N8-C9-C10 82°,0.94

C[C@@H](c1ccc2c(c1)NCOC2)C1Oc2ccccc2O1

conformer,shape,ΔE (kcal/mol)
1,C1-C2-C3-C4 -142°; C1-C2-C13-O14 -66°,0.00
2,C1-C2-C3-C4 41°; C1-C2-C13-O14 -64°,0.16
3,C1-C2-C3-C4 -129°; C1-C2-C13-O14 62°,0.95
4,C1-C2-C3-C4 62°; C1-C2-C13-O14 66°,1.00

CC(=O)/C=C(\O)C(=O)O

conformer,shape,ΔE (kcal/mol)
1,C1-C2-C4-C5 180°; C4-C5-O6-H14 0°; C4-C5-C7-O8 -1°; C5-C7-O9-H15 0°; hydrogen bond O6-H···O3 1.64 Å,0.00
2,C1-C2-C4-C5 180°; C4-C5-O6-H14 0°; C4-C5-C7-O8 0°; C5-C7-O9-H15 180°; hydrogen bond O6-H···O3 1.68 Å,0.83
3,C1-C2-C4-C5 180°; C4-C5-O6-H14 0°; C4-C5-C7-O8 -178°; C5-C7-O9-H15 -180°; hydrogen bond O6-H···O3 1.68 Å,1.56
4,C1-C2-C4-C5 1°; C4-C5-O6-H14 180°; C4-C5-C7-O8 -180°; C5-C7-O9-H15 -180°; hydrogen bond O6-H···O8 2.02 Å,5.28